# Computed effects of one substituent (gas phase, 298.15 K, from a machine-learned potential, ±0.5 kcal/mol)

## Bond dissociation enthalpy

substituent: molecule; product; bond dissociation enthalpy (kcal/mol)
trimethylsilyl: C=CC(OC(=O)CC(F)F)[Si](C)(C)C; C=C[CH][Si](C)(C)C + [O]C(=O)CC(F)F; 74.5
trifluoromethyl: C=CC(OC(=O)CC(F)F)C(F)(F)F; C=C[CH]C(F)(F)F + [O]C(=O)CC(F)F; 74.8
H: C=CCOC(=O)CC(F)F; [CH2]C=C + [O]C(=O)CC(F)F; 76.1
amino: C=CC(N)OC(=O)CC(F)F; C=C[CH]N + [O]C(=O)CC(F)F; 76.4
chloromethyl: C=CC(CCl)OC(=O)CC(F)F; C=C[CH]CCl + [O]C(=O)CC(F)F; 77.3
trifluoromethoxy: C=CC(OC(=O)CC(F)F)OC(F)(F)F; C=C[CH]OC(F)(F)F + [O]C(=O)CC(F)F; 77.5
fluoro: C=CC(F)OC(=O)CC(F)F; C=C[CH]F + [O]C(=O)CC(F)F; 80.7

bromo: C[Si](C)(C)CCCBr; C[Si](C)(C)C[CH]CBr + [H]; 93.2
chloro: C[Si](C)(C)CCCCl; C[Si](C)(C)C[CH]CCl + [H]; 95.3
2-oxopropyl: CC(=O)CCCC[Si](C)(C)C; CC(=O)CC[CH]C[Si](C)(C)C + [H]; 95.5
propargyl: C#CCCCC[Si](C)(C)C; C#CCC[CH]C[Si](C)(C)C + [H]; 95.8
H: CCC[Si](C)(C)C; C[CH]C[Si](C)(C)C + [H]; 96.3
methoxymethyl: COCCCC[Si](C)(C)C; COCC[CH]C[Si](C)(C)C + [H]; 96.7
hydroxy: C[Si](C)(C)CCCO; C[Si](C)(C)C[CH]CO + [H]; 96.8

## Hydrolysis of the C(=O)-O bond with O

substituent: molecule; product; reaction enthalpy (kcal/mol)
carbamoyl: C#CCOC(=O)C(O)C(N)=O; C#CCO + NC(=O)C(O)C(=O)O; -1.1
carboxy: C#CCOC(=O)C(O)C(=O)O; C#CCO + O=C(O)C(O)C(=O)O; 0.4
acetyl: C#CCOC(=O)C(O)C(C)=O; C#CCO + CC(=O)C(O)C(=O)O; 0.6
formyl: C#CCOC(=O)C(O)C=O; C#CCO + O=CC(O)C(=O)O; 0.9
amino: C#CCOC(=O)C(N)O; C#CCO + NC(O)C(=O)O; 1.9
methylsulfonyl: C#CCOC(=O)C(O)S(C)(=O)=O; C#CCO + CS(=O)(=O)C(O)C(=O)O; 2.8
H: C#CCOC(=O)CO; C#CCO + O=C(O)CO; 2.9
methyl: C#CCOC(=O)C(C)O; C#CCO + CC(O)C(=O)O; 3.1
vinyl: C#CCOC(=O)C(O)C=C; C#CCO + C=CC(O)C(=O)O; 3.2
ethyl: C#CCOC(=O)C(O)CC; C#CCO + CCC(O)C(=O)O; 3.2
hydroxymethyl: C#CCOC(=O)C(O)CO; C#CCO + O=C(O)C(O)CO; 3.3
phenyl: C#CCOC(=O)C(O)c1ccccc1; C#CCO + O=C(O)C(O)c1ccccc1; 3.4